## Computed isomers of C9H17OP (gas phase, 298.15 K, from a machine-learned potential, ±0.9 kJ/mol)

isomer	relative enthalpy (kJ/mol)
C=C(CC)CO/C=C/P(C)C	0.0
C=C(CC)CO/C=C\P(C)C	7.9